# Computed electron affinities of radicals (isolated molecules, 298.15 K, machine-learned potential, ±2 kJ/mol)

radical	anion	electron affinity (kJ/mol)
CN1CC(C=O)[CH]C1=O	CN1CC(C=O)[CH-]C1=O	195
CN1C[C](C=O)CC1=O	CN1C[C-](C=O)CC1=O	196